Isomers (calculated, isolated molecules, 298.15 K)

**C12H19NO3 (±0.011 eV)**

| isomer | ΔH relative to the lowest isomer listed (eV) |
| --- | --- |
| CC(=O)NCC(=O)[C@H](C=O)[C@@H](C)C1CCC1 | 0.045 |
| CC(=O)NCC(=O)[C@H](C=O)[C@H](C)C1CCC1 | 0.000 |

**C15H25N5O2S2 (±0.015 eV)**

| isomer | ΔH relative to the lowest isomer listed (eV) |
| --- | --- |
| C[C@H]([C@@H]1CCC[C@H]2SCCC[C@H]12)[C@@H](Oc1nnn[nH]1)SC/C=N/O | 0.367 |
| C[C@H]([C@H]1CCC[C@H]2SCCC[C@H]12)[C@H](Oc1nnn[nH]1)SC/C=N/O | 0.286 |
| C[C@H]([C@H]1CCC[C@H]2SCCC[C@H]12)[C@H](Oc1nnn[nH]1)SC/C=N\O | 0.192 |
| C[C@H]([C@H]1CCC[C@@H]2SCCC[C@H]12)[C@@H](Oc1nnn[nH]1)SC/C=N/O | 0.000 |

**C9H17ClO (±0.009 eV)**

| isomer | ΔH relative to the lowest isomer listed (eV) |
| --- | --- |
| CCO[C@H]1CCCC[C@@H](Cl)C1 | 0.024 |
| CCO[C@H]1CCCC[C@H](Cl)C1 | 0.000 |

**C8H16N2S (±0.009 eV)**

| isomer | ΔH relative to the lowest isomer listed (eV) |
| --- | --- |
| NC[C@H]1C[C@@H]2CCSC[C@@H]2N1 | 0.121 |
| NC[C@H]1C[C@H]2CCSC[C@H]2N1 | 0.038 |
| NC[C@H]1C[C@H]2CCSC[C@@H]2N1 | 0.023 |
| NC[C@H]1C[C@@H]2CCSC[C@H]2N1 | 0.000 |

**C12H11NO3 (±0.03 eV)**

| isomer | ΔH relative to the lowest isomer listed (eV) |
| --- | --- |
| C#CCC/C(O)=C/c1ccc([N+](=O)[O-])cc1 | 4.733 |
| O=C=C(CC1CC1)c1ccc([N+](=O)[O-])cc1 | 4.354 |
| C=CCC(=C=O)Cc1ccc([N+](=O)[O-])cc1 | 4.213 |
| C=CCCC(=C=O)c1ccc([N+](=O)[O-])cc1 | 4.114 |
| C=C(/C=C/C(C)=O)c1ccc([N+](=O)[O-])cc1 | 3.614 |
| C=C[C@H](C#N)OC(=O)COc1ccccc1 | 1.552 |
| N#Cc1ccc([C@H](O)/C=C/C(=O)CO)cc1 | 1.173 |
| C=C[C@H](OC(=O)CO)c1ccc(C#N)cc1 | 0.862 |
| C=C[C@H](O)OC(=O)Cc1ccc(C#N)cc1 | 0.534 |
| CC(=O)CC(=O)[C@H](O)c1ccc(C#N)cc1 | 0.438 |
| COC(=O)/C=C(\O)Cc1ccc(C#N)cc1 | 0.084 |
| N#Cc1ccc(C/C(O)=C/CC(=O)O)cc1 | 0.000 |

**C16H21N3O3S (±0.014 eV)**

| isomer | ΔH relative to the lowest isomer listed (eV) |
| --- | --- |
| CO[C@H]1N[C@@H](S(=O)(=O)c2cccc3ncccc23)[C@H](N)C[C@H]1C | 0.165 |
| CO[C@H]1N[C@H](S(=O)(=O)c2cccc3ncccc23)[C@@H](N)C[C@@H]1C | 0.122 |
| CO[C@H]1N[C@H](S(=O)(=O)c2cccc3ncccc23)[C@@H](N)C[C@H]1C | 0.009 |
| CO[C@H]1N[C@H](S(=O)(=O)c2cccc3ncccc23)[C@H](N)C[C@H]1C | 0.000 |

**C7H9NO3S (±0.02 eV)**

| isomer | ΔH relative to the lowest isomer listed (eV) |
| --- | --- |
| C=C[C@H](S/C=C\C(C)=O)[N+](=O)[O-] | 2.773 |
| C#CCCC(=O)/N=C\S(C)(=O)=O | 1.621 |
| C=C/C=C(\C(N)=O)C(=O)[S@](C)=O | 0.266 |
| C[S@](=O)CC(=O)/C=C(\O)CC#N | 0.000 |

**C12H8F3NO3 (±0.04 eV)**

| isomer | ΔH relative to the lowest isomer listed (eV) |
| --- | --- |
| O=Cc1cc[nH]c1Oc1cccc(OC(F)(F)F)c1 | 0.442 |
| O=C(Cc1cocn1)c1cccc(OC(F)(F)F)c1 | 0.098 |
| O=C(Nc1ccccc1)c1coc(OC(F)(F)F)c1 | 0.000 |